Computed electron affinities of radicals (gas phase, 298.15 K, from a machine-learned potential, ±2 kJ/mol)

radical                 anion                    electron affinity (kJ/mol)
O=C[C](CF)c1ccc(Cl)cc1  O=C[C-](CF)c1ccc(Cl)cc1  254.6
[O]CC(C=O)c1ccncc1      O=CC(C[O-])c1ccncc1      267.4
O=C[C](CO)c1ccncc1      O=C[C-](CO)c1ccncc1      270.5